Computed proton affinities (gas phase, 298.15 K, ±0.6 kcal/mol):

CC(O)(C#N)c1ccc(Cl)cc1:

ion formed: atom, proton affinity (kcal/mol)
CC(O)(C#[NH+])c1ccc(Cl)cc1: N, 188.7

OCc1cccc(-c2ccccc2)n1:

OCc1cccc(-c2ccccc2)[nH+]1: N, 232.8